## Bonds broken and formed, calculated (gas phase, 298.15 K, bond dissociation enthalpies in kJ/mol, ±2 kJ/mol)

NC(=O)CC(F)(F)F + chloromethane, CCl -> CNC(=O)CC(F)(F)F + hydrogen chloride, Cl; broken N-H in NC(=O)CC(F)(F)F 476.1, C-Cl in chloromethane, CCl 349.7; formed N-C in CNC(=O)CC(F)(F)F 404.5, H-Cl in hydrogen chloride, Cl 431.1; ΔH 825.8 - 835.6 = -9.8 kJ/mol

CCCN=C=N + hydrogen bromide, Br -> CC(Br)CN=C=N + hydrogen, [H][H]; broken C-H in CCCN=C=N 418.4, Br-H in hydrogen bromide, Br 364.7; formed C-Br in CC(Br)CN=C=N 302.4, H-H in hydrogen, [H][H] 435.4; ΔH 783.1 - 737.8 = 45.3 kJ/mol